Isomers, calculated (gas phase, 298.15 K)

C7H7NO (±0.018 eV):

{"isomer": "CC(=O)c1ccncc1", "delta_h_relative_to_the_lowest_isomer_listed_ev": 0.000}
{"isomer": "O=CCc1ccncc1", "delta_h_relative_to_the_lowest_isomer_listed_ev": 0.323}
{"isomer": "C=CCCC(=C=O)C#N", "delta_h_relative_to_the_lowest_isomer_listed_ev": 1.658}

C9H10BNO2 (±0.01 eV):

{"isomer": "OB(O)/N=C/C=C/c1ccccc1", "delta_h_relative_to_the_lowest_isomer_listed_ev": 0.000}
{"isomer": "OB(O)/N=C\\C=C\\c1ccccc1", "delta_h_relative_to_the_lowest_isomer_listed_ev": 0.043}
{"isomer": "OB(O)/N=C/C=C\\c1ccccc1", "delta_h_relative_to_the_lowest_isomer_listed_ev": 0.142}
{"isomer": "OB(O)/N=C\\C=C/c1ccccc1", "delta_h_relative_to_the_lowest_isomer_listed_ev": 0.190}

C15H24Cl2F3N3O (±0.015 eV):

{"isomer": "CC(C)(C)N[C@]12CN[C@@]1(C(N)=O)CC[C@](Cl)(C(F)(F)F)C[C@@H](Cl)C2", "delta_h_relative_to_the_lowest_isomer_listed_ev": 0.000}
{"isomer": "CC(C)(C)N[C@]12CN[C@]1(C(N)=O)CC[C@](Cl)(C(F)(F)F)C[C@@H](Cl)C2", "delta_h_relative_to_the_lowest_isomer_listed_ev": 0.274}
{"isomer": "CC(C)(C)N[C@]12CN[C@]1(C(N)=O)CC[C@@](Cl)(C(F)(F)F)C[C@H](Cl)C2", "delta_h_relative_to_the_lowest_isomer_listed_ev": 0.312}
{"isomer": "CC(C)(C)N[C@]12CN[C@]1(C(N)=O)CC[C@](Cl)(C(F)(F)F)C[C@H](Cl)C2", "delta_h_relative_to_the_lowest_isomer_listed_ev": 0.319}

C7H11F3N2O3 (±0.011 eV):

{"isomer": "O/N=C/OC[C@H]1CCN[C@@H]1OC(F)(F)F", "delta_h_relative_to_the_lowest_isomer_listed_ev": 0.000}
{"isomer": "O/N=C/OC[C@H]1CCN[C@H]1OC(F)(F)F", "delta_h_relative_to_the_lowest_isomer_listed_ev": 0.007}
{"isomer": "O/N=C\\OC[C@H]1CCN[C@H]1OC(F)(F)F", "delta_h_relative_to_the_lowest_isomer_listed_ev": 0.073}
{"isomer": "O/N=C\\OC[C@H]1CCN[C@@H]1OC(F)(F)F", "delta_h_relative_to_the_lowest_isomer_listed_ev": 0.111}

C8H10F3N (±0.01 eV):

{"isomer": "N#C[C@@H]1CC[C@@H](C(F)(F)F)CC1", "delta_h_relative_to_the_lowest_isomer_listed_ev": 0.000}
{"isomer": "N#C[C@@H]1CC[C@H](C(F)(F)F)CC1", "delta_h_relative_to_the_lowest_isomer_listed_ev": 0.002}

C10H17NO3 (±0.01 eV):

{"isomer": "O=[N+]([O-])[C@H]1CCCC[C@H]2OCCC[C@@H]21", "delta_h_relative_to_the_lowest_isomer_listed_ev": 0.000}
{"isomer": "O=[N+]([O-])[C@H]1CCCC[C@@H]2OCCC[C@H]12", "delta_h_relative_to_the_lowest_isomer_listed_ev": 0.004}
{"isomer": "O=[N+]([O-])[C@H]1CCCC[C@@H]2OCCC[C@@H]12", "delta_h_relative_to_the_lowest_isomer_listed_ev": 0.039}
{"isomer": "O=[N+]([O-])[C@H]1CCCC[C@H]2OCCC[C@H]21", "delta_h_relative_to_the_lowest_isomer_listed_ev": 0.186}

C7H10O2 (±0.018 eV):

{"isomer": "O=C(O)[C@H]1C=CCCC1", "delta_h_relative_to_the_lowest_isomer_listed_ev": 0.000}
{"isomer": "O=C1C=CC[C@H](CO)C1", "delta_h_relative_to_the_lowest_isomer_listed_ev": 0.751}
{"isomer": "Cc1ccc(CCO)o1", "delta_h_relative_to_the_lowest_isomer_listed_ev": 0.834}
{"isomer": "C=C[C@H]1C[C@H]1CC(=O)O", "delta_h_relative_to_the_lowest_isomer_listed_ev": 1.119}
{"isomer": "OCC=C=CC[C@H]1CO1", "delta_h_relative_to_the_lowest_isomer_listed_ev": 3.329}
{"isomer": "CO[C@H]1C=C([C@H]2CO2)C1", "delta_h_relative_to_the_lowest_isomer_listed_ev": 3.566}

C15H15N3O3S (±0.04 eV):

{"isomer": "NC(=O)c1cc(NC(=O)c2ccc(S)nc2)ccc1CCO", "delta_h_relative_to_the_lowest_isomer_listed_ev": 0.000}
{"isomer": "C=Cc1nc(C(=O)O)cc2c1CCO[C@H]2NCc1ccsn1", "delta_h_relative_to_the_lowest_isomer_listed_ev": 1.283}
{"isomer": "O=S(=O)(Nc1ccccc1)c1cc(CCO)c2cn[nH]c2c1", "delta_h_relative_to_the_lowest_isomer_listed_ev": 1.492}
{"isomer": "Cc1ccc2ccc(COc3cc(S(C)(=O)=O)n[nH]3)cc2n1", "delta_h_relative_to_the_lowest_isomer_listed_ev": 1.995}
{"isomer": "CCO[C@]1(S)[C@@H](/C=C/c2ccc3ncnnc3c2)[C@@H]1C(=O)O", "delta_h_relative_to_the_lowest_isomer_listed_ev": 3.024}